Isomers (calculated, isolated molecules, 298.15 K, machine-learned potential, ±4 kJ/mol)

C14H12N2O

| isomer | ΔH relative to the lowest isomer listed (kJ/mol) |
| --- | --- |
| OCc1nc2ccc(-c3ccccc3)cc2[nH]1 | 0.0 |
| OCc1ccc2nc(-c3ccccc3)[nH]c2c1 | 0.7 |
| c1ccc2ncc(NCc3ccoc3)cc2c1 | 112.3 |
| c1ccc(OCn2ncc3ccccc32)cc1 | 113.7 |
| N#C[C@H](Cc1ccncc1)Oc1ccccc1 | 129.5 |
| C#Cc1c(C(C)C)cc(C=O)c2ncncc12 | 199.2 |

C16H23N3O3S2

| isomer | ΔH relative to the lowest isomer listed (kJ/mol) |
| --- | --- |
| CN1CS[C@]2(S(=O)(=O)c3cccc4c3CCN4)[C@H](N)CCCO[C@H]12 | 0.0 |
| O=S(=O)(N[C@H]1CCCc2cnncc21)[C@H]1CC[C@@H]2COCC[C@@H]2S1 | 9.4 |
| CC[C@](C)(CC(C)(C)C)c1cc(S(=O)(=O)c2nnno2)ccc1S | 196.2 |
| C(/COC1(Cc2conn2)CCCC1)=N\[C@H]1CC[C@H]2COS[C@H]2S1 | 241.2 |